Calculated bond dissociation enthalpy by substituent (gas phase, 298.15 K, ±1.9 kJ/mol):

substituent: molecule, product, bond dissociation enthalpy (kJ/mol)
ethynyl: C#CCC(C)(C)C(N)=O, C#C[CH]C(C)(C)C(N)=O + [H], 371
formyl: CC(C)(CC=O)C(N)=O, CC(C)([CH]C=O)C(N)=O + [H], 380
ethyl: CCCC(C)(C)C(N)=O, CC[CH]C(C)(C)C(N)=O + [H], 411
H: CC(C)(C)C(N)=O, [CH2]C(C)(C)C(N)=O + [H], 420
fluoro: CC(C)(CF)C(N)=O, CC(C)([CH]F)C(N)=O + [H], 421

phenyl: O=C(CC(F)(F)F)NCc1ccccc1, [NH]C(=O)CC(F)(F)F + [CH2]c1ccccc1, 357
mercapto: O=C(CC(F)(F)F)NCS, [NH]C(=O)CC(F)(F)F + [CH2]S, 385
bromo: O=C(CC(F)(F)F)NCBr, [NH]C(=O)CC(F)(F)F + [CH2]Br, 406
methyl: CCNC(=O)CC(F)(F)F, [CH2]C + [NH]C(=O)CC(F)(F)F, 409
methoxymethyl: COCCNC(=O)CC(F)(F)F, [CH2]COC + [NH]C(=O)CC(F)(F)F, 418

substituent: molecule | product | bond dissociation enthalpy (kJ/mol)
cyclobutyl: OCc1cccc(C2CCC2)c1 | OCc1c[c]cc(C2CCC2)c1 + [H] | 470
H: benzyl alcohol, OCc1ccccc1 | OCc1c[c]ccc1 + [H] | 471
methoxy: COc1cccc(CO)c1 | COc1c[c]cc(CO)c1 + [H] | 471
ethynyl: C#Cc1cccc(CO)c1 | C#Cc1c[c]cc(CO)c1 + [H] | 472
nitro: O=[N+]([O-])c1cccc(CO)c1 | O=[N+]([O-])c1c[c]cc(CO)c1 + [H] | 474